# Conformers (calculated, isolated molecules, atoms numbered as in the SMILES, hydrogens last, from a machine-learned potential, ±0.1 kcal/mol)

## CCCOC(=O)[C@H](O)N(C)C

{"conformer": "1", "shape": "C1-C2-C3-O4 57°; C2-C3-O4-C5 81°; C3-O4-C5-O6 5°; O4-C5-C7-O8 -166°; C5-C7-O8-H20 -16°; hydrogen bond O8-H···O6 2.06 Å", "energy_above_the_lowest_kcal_per_mol": 0.00}
{"conformer": "2", "shape": "C1-C2-C3-O4 -178°; C2-C3-O4-C5 -85°; C3-O4-C5-O6 0°; O4-C5-C7-O8 -170°; C5-C7-O8-H20 -13°; hydrogen bond O8-H···O6 2.04 Å", "energy_above_the_lowest_kcal_per_mol": 0.63}
{"conformer": "3", "shape": "C1-C2-C3-O4 -61°; C2-C3-O4-C5 -84°; C3-O4-C5-O6 0°; O4-C5-C7-O8 -170°; C5-C7-O8-H20 -13°; hydrogen bond O8-H···O6 2.04 Å", "energy_above_the_lowest_kcal_per_mol": 0.69}
{"conformer": "4", "shape": "C1-C2-C3-O4 180°; C2-C3-O4-C5 -177°; C3-O4-C5-O6 0°; O4-C5-C7-O8 -167°; C5-C7-O8-H20 -10°; hydrogen bond O8-H···O6 2.05 Å", "energy_above_the_lowest_kcal_per_mol": 2.20}
{"conformer": "5", "shape": "C1-C2-C3-O4 -176°; C2-C3-O4-C5 -82°; C3-O4-C5-O6 0°; O4-C5-C7-O8 -166°; C5-C7-O8-H20 -13°; hydrogen bond O8-H···O6 2.05 Å", "energy_above_the_lowest_kcal_per_mol": 2.27}

## CCCOC(=O)[C@H](O)NC(C)=O

{"conformer": "1", "shape": "C1-C2-C3-O4 -64°; C2-C3-O4-C5 -178°; C3-O4-C5-O6 -3°; O4-C5-C7-O8 -61°; C5-C7-O8-H21 179°; hydrogen bond O8-H···O12 2.13 Å", "energy_above_the_lowest_kcal_per_mol": 0.00}
{"conformer": "2", "shape": "C1-C2-C3-O4 -177°; C2-C3-O4-C5 -83°; C3-O4-C5-O6 -4°; O4-C5-C7-O8 -65°; C5-C7-O8-H21 178°; hydrogen bond O8-H···O12 2.16 Å", "energy_above_the_lowest_kcal_per_mol": 0.12}
{"conformer": "3", "shape": "C1-C2-C3-O4 63°; C2-C3-O4-C5 -176°; C3-O4-C5-O6 0°; O4-C5-C7-O8 -176°; C5-C7-O8-H21 -3°; hydrogen bond O8-H···O6 2.03 Å", "energy_above_the_lowest_kcal_per_mol": 1.95}
{"conformer": "4", "shape": "C1-C2-C3-O4 -63°; C2-C3-O4-C5 -180°; C3-O4-C5-O6 -4°; O4-C5-C7-O8 -8°; C5-C7-O8-H21 -54°; hydrogen bond O8-H···O12 2.28 Å", "energy_above_the_lowest_kcal_per_mol": 2.00}
{"conformer": "5", "shape": "C1-C2-C3-O4 -61°; C2-C3-O4-C5 -84°; C3-O4-C5-O6 -1°; O4-C5-C7-O8 -179°; C5-C7-O8-H21 -1°; hydrogen bond O8-H···O6 2.01 Å", "energy_above_the_lowest_kcal_per_mol": 2.30}

## CCCOC(=O)[C@H](O)OC

{"conformer": "1", "shape": "C1-C2-C3-O4 57°; C2-C3-O4-C5 79°; C3-O4-C5-O6 5°; O4-C5-C7-O8 -161°; C5-C7-O8-H19 -29°; hydrogen bond O8-H···O6 2.15 Å", "energy_above_the_lowest_kcal_per_mol": 0.00}
{"conformer": "2", "shape": "C1-C2-C3-O4 -63°; C2-C3-O4-C5 172°; C3-O4-C5-O6 3°; O4-C5-C7-O8 -162°; C5-C7-O8-H19 -29°; hydrogen bond O8-H···O6 2.15 Å", "energy_above_the_lowest_kcal_per_mol": 0.14}
{"conformer": "3", "shape": "C1-C2-C3-O4 -179°; C2-C3-O4-C5 -85°; C3-O4-C5-O6 2°; O4-C5-C7-O8 -161°; C5-C7-O8-H19 -30°; hydrogen bond O8-H···O6 2.15 Å", "energy_above_the_lowest_kcal_per_mol": 0.41}
{"conformer": "4", "shape": "C1-C2-C3-O4 -61°; C2-C3-O4-C5 -84°; C3-O4-C5-O6 2°; O4-C5-C7-O8 -159°; C5-C7-O8-H19 -31°; hydrogen bond O8-H···O6 2.16 Å", "energy_above_the_lowest_kcal_per_mol": 0.47}
{"conformer": "5", "shape": "C1-C2-C3-O4 59°; C2-C3-O4-C5 82°; C3-O4-C5-O6 3°; O4-C5-C7-O8 -169°; C5-C7-O8-H19 -13°; hydrogen bond O8-H···O6 2.05 Å", "energy_above_the_lowest_kcal_per_mol": 1.07}

## CCCOC(=O)[C@H](O)S(C)(=O)=O

{"conformer": "1", "shape": "C1-C2-C3-O4 -63°; C2-C3-O4-C5 170°; C3-O4-C5-O6 6°; O4-C5-C7-O8 -175°; C5-C7-O8-H21 -13°; hydrogen bond O8-H···O6 2.03 Å", "energy_above_the_lowest_kcal_per_mol": 0.00}
{"conformer": "2", "shape": "C1-C2-C3-O4 -68°; C2-C3-O4-C5 106°; C3-O4-C5-O6 4°; O4-C5-C7-O8 -171°; C5-C7-O8-H21 -15°; hydrogen bond O8-H···O6 2.03 Å", "energy_above_the_lowest_kcal_per_mol": 0.42}
{"conformer": "3", "shape": "C1-C2-C3-O4 64°; C2-C3-O4-C5 178°; C3-O4-C5-O6 5°; O4-C5-C7-O8 -174°; C5-C7-O8-H21 -14°; hydrogen bond O8-H···O6 2.03 Å", "energy_above_the_lowest_kcal_per_mol": 0.64}
{"conformer": "4", "shape": "C1-C2-C3-O4 -178°; C2-C3-O4-C5 178°; C3-O4-C5-O6 5°; O4-C5-C7-O8 -174°; C5-C7-O8-H21 -14°; hydrogen bond O8-H···O6 2.03 Å", "energy_above_the_lowest_kcal_per_mol": 0.85}
{"conformer": "5", "shape": "C1-C2-C3-O4 178°; C2-C3-O4-C5 81°; C3-O4-C5-O6 8°; O4-C5-C7-O8 -153°; C5-C7-O8-H21 -19°; hydrogen bond O8-H···O6 2.12 Å", "energy_above_the_lowest_kcal_per_mol": 1.68}